Computed reaction enthalpies from bond strengths (gas phase, 298.15 K, bond dissociation enthalpies in kJ/mol, machine-learned potential, ±2 kJ/mol)

CSCS(=O)(=O)NCS + S (hydrogen sulfide) -> O=S(=O)(CS)NCS + CS (methanethiol): ΔH 17.5 kJ/mol
  broken: C-S in CSCS(=O)(=O)NCS 316.9, S-H in S (hydrogen sulfide) 380.5
  formed: C-S in O=S(=O)(CS)NCS 319.6, S-H in CS (methanethiol) 360.3